**Computed tautomeric equilibria (isolated molecules, 298.15 K, machine-learned potential, ±0.03 eV)**

tautomer A: tautomer B, ΔH (A to B) (eV), ΔG (A to B) (eV), B at equilibrium (%)
CC(=O)NC(C#N)NC(=O)c1ccccc1: CC(=O)NC(C#N)N=C(O)c1ccccc1, 0.347, 0.377, <1
CC(=O)NC(C#N)NC(=O)c1ccccc1: CC(O)=NC(C#N)N=C(O)c1ccccc1, 0.984, 1.009, <1
CC(=O)NC(C#N)NC(=O)c1ccccc1: C=C(O)NC(C#N)N=C(O)c1ccccc1, 1.567, 1.608, <1
CC(=O)NC(C#N)NC(=O)c1ccccc1: CC(O)=NC(C#N)NC(=O)c1ccccc1, 0.399, 0.447, <1
CC(=O)NC(C)NC(=O)c1ccccc1: CC(O)=NC(C)NC(=O)c1ccccc1, 0.389, 0.439, <1
CC(=O)NC(C)NC(=O)c1ccccc1: CC(=O)NC(C)N=C(O)c1ccccc1, 0.345, 0.377, <1
CC(=O)NC(C)NC(=O)c1ccccc1: C=C(O)NC(C)N=C(O)c1ccccc1, 1.596, 1.637, <1
CC(=O)NC(C)NC(=O)c1ccccc1: CC(O)=NC(C)N=C(O)c1ccccc1, 1.030, 1.047, <1
CC(=O)NC(CN)NC(=O)c1ccccc1: C=C(O)NC(CN)NC(=O)c1ccccc1, 1.102, 1.140, <1
CC(=O)NC(CN)NC(=O)c1ccccc1: CC(=O)NC(CN)N=C(O)c1ccccc1, 0.312, 0.344, <1
CC(=O)NC(CN)NC(=O)c1ccccc1: CC(O)=NC(CN)NC(=O)c1ccccc1, 0.350, 0.406, <1
CC(=O)NC(CN)NC(=O)c1ccccc1: CC(O)=NC(CN)N=C(O)c1ccccc1, 0.749, 0.843, <1
CC(=O)NC(CO)NC(=O)c1ccccc1: CC(=O)NC(CO)N=C(O)c1ccccc1, 0.648, 0.627, <1
CC(=O)NC(CO)NC(=O)c1ccccc1: C=C(O)NC(CO)N=C(O)c1ccccc1, 1.793, 1.801, <1
CC(=O)NC(CO)NC(=O)c1ccccc1: C=C(O)NC(CO)NC(=O)c1ccccc1, 1.273, 1.269, <1
CC(=O)NC(CO)NC(=O)c1ccccc1: CC(O)=NC(CO)N=C(O)c1ccccc1, 1.012, 1.064, <1